Distorted molecules, calculated positions (Å) and forces (eV/Å, ±0.009). Atoms in the order of the SMILES, hydrogens last

COC/C=C/[C@@H](C=O)N(C)C:

Energy above the relaxed shape: 10.213 eV

Positions:
C1 -3.873 -1.570 1.490
O2 -2.446 -1.115 0.772
C3 -1.509 -1.342 1.833
C4 -0.208 -1.058 1.278
C5 -0.057 -0.465 -0.212
C6 1.107 -0.011 -0.496
C7 1.635 -1.002 -1.659
O8 2.413 -2.003 -1.623
N9 1.271 1.426 -1.202
C10 0.995 2.213 -0.303
C11 2.619 1.761 -1.919
H12 -3.951 -2.479 1.824
H13 -3.981 -0.730 2.280
H14 -4.648 -1.391 0.859
H15 -1.274 -2.275 2.096
H16 -1.717 -0.725 2.591
H17 0.782 -1.007 1.757
H18 -0.900 -0.232 -0.543
H19 2.145 -0.062 0.025
H20 0.965 -0.919 -2.701
H21 1.562 2.361 0.612
H22 0.724 3.414 -0.829
H23 -0.133 2.177 0.354
H24 3.275 1.635 -0.951
H25 2.974 0.772 -2.680
H26 2.462 2.664 -2.351

Forces:
C1 3.791 7.987 -0.277
O2 -3.452 -2.539 2.593
C3 0.545 1.422 -4.685
C4 3.077 4.402 -7.013
C5 -1.928 -6.128 13.075
C6 13.540 2.623 -6.453
C7 -0.322 -3.472 -3.155
O8 -2.300 3.992 0.777
N9 1.217 -8.832 -7.645
C10 -7.004 11.997 7.764
C11 0.221 -7.798 3.493
H12 0.648 -5.084 1.955
H13 0.266 -1.802 -0.865
H14 -1.703 0.573 -2.492
H15 -0.993 -4.461 1.573
H16 -0.782 2.104 3.284
H17 -0.898 -0.498 0.370
H18 -6.751 1.786 -3.689
H19 -2.295 -0.121 1.120
H20 1.459 0.232 2.289
H21 1.339 0.142 0.104
H22 1.149 -2.806 1.669
H23 2.407 -0.700 -2.314
H24 -0.060 1.099 -2.254
H25 -1.288 3.286 2.028
H26 0.114 2.599 -1.248

NS(=O)(=O)Cc1ccc(C(F)(F)F)cc1:

Energy above the relaxed shape: 2.442 eV

Positions:
N1 0.443 -2.669 -1.376
S2 1.605 -2.549 -0.168
O3 2.756 -3.324 -0.711
O4 0.959 -2.811 1.021
C5 2.012 -0.926 -0.338
C6 0.866 0.056 -0.061
C7 0.516 0.242 1.328
C8 -0.635 1.072 1.584
C9 -1.319 1.682 0.407
C10 -2.578 2.617 0.730
F11 -2.635 3.526 -0.030
F12 -3.564 1.878 0.673
F13 -2.441 3.158 1.924
C14 -0.904 1.494 -0.863
C15 0.167 0.672 -1.035
H16 -0.529 -2.880 -0.961
H17 0.716 -3.417 -2.107
H18 2.887 -0.776 0.423
H19 2.484 -0.688 -1.340
H20 1.002 -0.251 2.120
H21 -0.995 1.299 2.570
H22 -1.367 1.971 -1.719
H23 0.526 0.497 -2.083

Forces:
N1 -1.355 -1.983 -0.544
S2 2.278 -3.427 -6.587
O3 -2.217 1.591 1.852
O4 -1.049 -0.493 3.639
C5 2.409 3.897 0.381
C6 1.035 -1.317 3.339
C7 -2.970 1.991 -1.905
C8 0.873 -0.233 -3.259
C9 -0.367 0.613 4.528
C10 7.579 -5.414 3.710
F11 -1.047 7.330 -6.867
F12 -5.637 -3.045 0.213
F13 -0.212 0.131 2.297
C14 -0.577 0.544 -0.226
C15 1.657 -0.854 -3.496
H16 2.209 0.403 -0.880
H17 -0.535 1.683 1.840
H18 -1.559 -0.144 -1.133
H19 -0.702 -0.819 1.032
H20 0.662 -0.475 0.687
H21 -0.010 -0.052 0.184
H22 -0.050 -0.036 0.203
H23 -0.412 0.110 0.991